Isomers (computed, isolated molecules, 298.15 K)

C8H9NO (±1.9 kJ/mol):

| isomer | enthalpy above the lowest of these (kJ/mol) |
| --- | --- |
| C#Cc1cc(C(C)C)on1 | 267 |
| C=CN1C[C@H]1c1ccco1 | 226 |
| CC#C/C=C/C=N/C(C)=O | 192 |
| C#C/C=C\C=C\NC(C)=O | 172 |
| CO/N=C/c1ccccc1 | 157 |
| N#C/C=C/C(=O)CC1CC1 | 151 |
| C=Cc1coc(C2CC2)n1 | 132 |
| C=C/C=C(\CC)C(=O)C#N | 117 |
| C=Cc1cnccc1OC | 81 |
| Oc1cccc(C2CC2)n1 | 27 |
| C=CCc1ccnc(O)c1 | 10 |
| CC(=N)Oc1ccccc1 | 0 |

C7H14N2O (±0.8 kJ/mol):

| isomer | enthalpy above the lowest of these (kJ/mol) |
| --- | --- |
| C1CC[C@H]2CNN[C@@H]2OC1 | 15 |
| C1CC[C@H]2CNN[C@H]2OC1 | 0 |